## Enthalpies of isomers of C9H11BO4, computed (isolated molecules, 298.15 K, ±0.2 kcal/mol)

isomer	enthalpy above the lowest of these (kcal/mol)
O=C1[C@H](B(O)O)CC[C@H]1c1ccco1	0.0
O=C1[C@H](B(O)O)CC[C@@H]1c1ccco1	0.5